Calculated positions (Å), relaxed molecules. Atoms in the order of the SMILES, hydrogens last

**CC(=O)CC(=O)Cc1ccc(C#N)cc1**

Bonds of each atom but hydrogen, with their lengths:
C1: C2 1.50, H16 1.09, H17 1.08, H18 1.09
C2: C1 1.50, O3 1.22, C4 1.52
O3: C2 1.22
C4: C2 1.52, C5 1.52, H19 1.09, H20 1.08
C5: C4 1.52, O6 1.21, C7 1.52
O6: C5 1.21
C7: C5 1.52, C8 1.51, H21 1.08, H22 1.09
C8: C7 1.51, C9 1.39, C15 1.39
C9: C8 1.39, C10 1.39, H23 1.08
C10: C9 1.39, C11 1.40, H24 1.08
C11: C10 1.40, C12 1.43, C14 1.39
C12: C11 1.43, N13 1.16
N13: C12 1.16
C14: C11 1.39, C15 1.39, H25 1.08
C15: C8 1.39, C14 1.39, H26 1.08

Double bonds: C2=O3, C5=O6
Triple bond: C12#N13
Aromatic bonds: C8:C9, C8:C15, C9:C10, C10:C11, C11:C14, C14:C15

Angles: C1–C2–O3 123°, C1–C2–C4 117°, O3–C2–C4 120°, C2–C4–C5 109°, C4–C5–O6 121°, C4–C5–C7 117°, O6–C5–C7 122°, C5–C7–C8 112°, C7–C8–C9 120°, C7–C8–C15 121°, C9–C8–C15 119°, C8–C9–C10 121°, C9–C10–C11 120°, C10–C11–C12 120°, C10–C11–C14 120°, C12–C11–C14 120°, C11–C12–N13 180°, C11–C14–C15 120°, C8–C15–C14 120°

atom x y z
C1 -3.31 -1.37 -2.22
C2 -2.45 -0.77 -1.15
O3 -2.86 0.05 -0.35
C4 -0.99 -1.20 -1.13
C5 -0.15 -0.14 -1.83
O6 0.29 -0.32 -2.94
C7 0.07 1.16 -1.08
C8 0.82 0.94 0.21
C9 2.20 0.75 0.18
C10 2.91 0.51 1.35
C11 2.23 0.46 2.57
C12 2.95 0.21 3.78
N13 3.53 0.01 4.76
C14 0.85 0.65 2.61
C15 0.15 0.89 1.43
H16 -3.40 -2.44 -2.05
H17 -4.29 -0.91 -2.22
H18 -2.83 -1.24 -3.19
H19 -0.68 -1.29 -0.09
H20 -0.85 -2.14 -1.65
H21 0.61 1.83 -1.74
H22 -0.91 1.59 -0.85
H23 2.73 0.78 -0.76
H24 3.98 0.36 1.33
H25 0.33 0.62 3.56
H26 -0.92 1.03 1.45

**FC(F)/C=C\C=C\c1ccncc1**

Bonds of each atom but hydrogen, with their lengths:
F1: C2 1.36
C2: F1 1.36, F3 1.37, C4 1.48, H14 1.09
F3: C2 1.37
C4: C2 1.48, C5 1.34, H15 1.08
C5: C4 1.34, C6 1.45, H16 1.09
C6: C5 1.45, C7 1.34, H17 1.09
C7: C6 1.34, C8 1.46, H18 1.09
C8: C7 1.46, C9 1.39, C13 1.39
C9: C8 1.39, C10 1.39, H19 1.08
C10: C9 1.39, N11 1.33, H20 1.08
N11: C10 1.33, C12 1.34
C12: N11 1.34, C13 1.39, H21 1.08
C13: C8 1.39, C12 1.39, H22 1.08

Double bonds: C4=C5, C6=C7
Aromatic bonds: C8:C9, C8:C13, C9:C10, C10:N11, N11:C12, C12:C13

Angles: F1–C2–F3 106°, F1–C2–C4 110°, F3–C2–C4 110°, C2–C4–C5 125°, C4–C5–C6 128°, C5–C6–C7 122°, C6–C7–C8 126°, C7–C8–C9 119°, C7–C8–C13 124°, C9–C8–C13 117°, C8–C9–C10 119°, C9–C10–N11 124°, C10–N11–C12 117°, N11–C12–C13 124°, C8–C13–C12 119°

atom x y z
F1 -3.17 -1.89 3.07
C2 -2.09 -1.07 3.05
F3 -1.73 -0.88 4.36
C4 -2.45 0.23 2.43
C5 -1.84 0.77 1.37
C6 -0.72 0.23 0.62
C7 -0.21 0.86 -0.45
C8 0.91 0.40 -1.27
C9 1.20 1.06 -2.46
C10 2.25 0.61 -3.25
N11 3.03 -0.42 -2.93
C12 2.75 -1.05 -1.78
C13 1.72 -0.68 -0.93
H14 -1.27 -1.61 2.57
H15 -3.28 0.73 2.90
H16 -2.21 1.73 1.01
H17 -0.29 -0.72 0.94
H18 -0.67 1.80 -0.76
H19 0.61 1.90 -2.78
H20 2.48 1.11 -4.18
H21 3.40 -1.88 -1.53
H22 1.58 -1.23 -0.01

**O=C(O)/C=C/P**

Bonds of each atom but hydrogen, with their lengths:
O1: C2 1.21
C2: O1 1.21, O3 1.35, C4 1.48
O3: C2 1.35, H7 0.96
C4: C2 1.48, C5 1.33, H8 1.08
C5: C4 1.33, P6 1.81, H9 1.08
P6: C5 1.81, H10 1.41, H11 1.41

Double bonds: O1=C2, C4=C5

Angles: O1–C2–O3 123°, O1–C2–C4 125°, O3–C2–C4 111°, C2–C4–C5 120°, C4–C5–P6 125°

atom x y z
O1 -1.87 -0.67 1.20
C2 -1.41 0.31 0.67
O3 -2.00 1.52 0.72
C4 -0.16 0.35 -0.13
C5 0.56 -0.76 -0.30
P6 2.02 -0.91 -1.36
H7 -2.79 1.41 1.26
H8 0.12 1.31 -0.55
H9 0.19 -1.67 0.16
H10 2.92 -1.33 -0.36
H11 2.42 0.44 -1.32

**C[S@@](=O)[C@H](N)CN**

Bonds of each atom but hydrogen, with their lengths:
C1: S2 1.79, H8 1.09, H9 1.09, H10 1.08
S2: C1 1.79, O3 1.49, C4 1.87
O3: S2 1.49
C4: S2 1.87, N5 1.43, C6 1.52, H11 1.09
N5: C4 1.43, H12 1.01, H13 1.01
C6: C4 1.52, N7 1.45, H14 1.10, H15 1.09
N7: C6 1.45, H16 1.01, H17 1.01

Double bond: S2=O3

Angles: C1–S2–O3 107°, C1–S2–C4 97°, O3–S2–C4 103°, S2–C4–N5 110°, S2–C4–C6 107°, N5–C4–C6 111°, C4–C6–N7 111°

atom x y z
C1 -2.32 -0.28 -0.51
S2 -0.69 -1.02 -0.40
O3 -0.22 -1.24 -1.80
C4 0.23 0.52 0.13
N5 0.39 1.41 -0.98
C6 1.58 0.06 0.66
N7 1.41 -0.77 1.84
H8 -2.65 -0.02 0.50
H9 -2.27 0.60 -1.15
H10 -2.97 -1.02 -0.95
H11 -0.34 0.97 0.94
H12 0.63 0.88 -1.81
H13 -0.46 1.92 -1.18
H14 2.13 -0.42 -0.16
H15 2.13 0.96 0.93
H16 2.29 -0.86 2.33
H17 1.12 -1.70 1.59

**C=C(/C=C\[N+](=O)[O-])CC(C)=O**

Bonds of each atom but hydrogen, with their lengths:
C1: C2 1.34, H12 1.08, H13 1.08
C2: C1 1.34, C3 1.46, C8 1.50
C3: C2 1.46, C4 1.34, H14 1.09
C4: C3 1.34, N5 1.45, H15 1.08
N5: C4 1.45, O6 1.23, O7 1.22
O6: N5 1.23
O7: N5 1.22
C8: C2 1.50, C9 1.52, H16 1.09, H17 1.09
C9: C8 1.52, C10 1.50, O11 1.21
C10: C9 1.50, H18 1.09, H19 1.09, H20 1.09
O11: C9 1.21

Double bonds: C1=C2, C3=C4, N5=O6, C9=O11

Angles: C1–C2–C3 115°, C1–C2–C8 120°, C3–C2–C8 125°, C2–C3–C4 136°, C3–C4–N5 127°, C4–N5–O6 119°, C4–N5–O7 116°, O6–N5–O7 125°, C2–C8–C9 114°, C8–C9–C10 116°, C8–C9–O11 122°, C10–C9–O11 123°

atom x y z
C1 -0.42 -0.49 2.63
C2 0.01 -0.17 1.40
C3 0.80 1.06 1.31
C4 1.47 1.71 0.35
N5 1.65 1.30 -1.03
O6 1.68 0.10 -1.30
O7 1.78 2.20 -1.84
C8 -0.36 -1.04 0.24
C9 -1.06 -0.30 -0.89
C10 -1.25 -1.08 -2.16
O11 -1.45 0.84 -0.76
H12 -0.18 0.12 3.49
H13 -1.02 -1.37 2.80
H14 0.83 1.61 2.25
H15 1.91 2.68 0.51
H16 0.51 -1.55 -0.17
H17 -1.04 -1.82 0.59
H18 -0.28 -1.22 -2.63
H19 -1.67 -2.06 -1.95
H20 -1.91 -0.53 -2.83

**COc1ccc(CC(=O)CCC(=O)O)cc1**

Bonds of each atom but hydrogen, with their lengths:
C1: O2 1.41, H17 1.09, H18 1.08, H19 1.09
O2: C1 1.41, C3 1.35
C3: O2 1.35, C4 1.39, C16 1.40
C4: C3 1.39, C5 1.40, H20 1.08
C5: C4 1.40, C6 1.39, H21 1.09
C6: C5 1.39, C7 1.51, C15 1.40
C7: C6 1.51, C8 1.51, H22 1.09, H23 1.09
C8: C7 1.51, O9 1.22, C10 1.51
O9: C8 1.22
C10: C8 1.51, C11 1.52, H24 1.09, H25 1.08
C11: C10 1.52, C12 1.50, H26 1.09, H27 1.10
C12: C11 1.50, O13 1.20, O14 1.35
O13: C12 1.20
O14: C12 1.35, H28 0.97
C15: C6 1.40, C16 1.38, H29 1.08
C16: C3 1.40, C15 1.38, H30 1.08

Double bonds: C8=O9, C12=O13
Aromatic bonds: C3:C4, C3:C16, C4:C5, C5:C6, C6:C15, C15:C16

Angles: C1–O2–C3 117°, O2–C3–C4 124°, O2–C3–C16 116°, C4–C3–C16 119°, C3–C4–C5 120°, C4–C5–C6 122°, C5–C6–C7 122°, C5–C6–C15 118°, C7–C6–C15 120°, C6–C7–C8 111°, C7–C8–O9 122°, C7–C8–C10 117°, O9–C8–C10 121°, C8–C10–C11 111°, C10–C11–C12 111°, C11–C12–O13 126°, C11–C12–O14 112°, O13–C12–O14 123°, C6–C15–C16 121°, C3–C16–C15 121°

atom x y z
C1 -2.19 4.34 1.64
O2 -2.67 3.37 0.73
C3 -1.76 2.53 0.19
C4 -0.40 2.55 0.48
C5 0.45 1.63 -0.14
C6 -0.03 0.69 -1.04
C7 0.88 -0.33 -1.69
C8 0.60 -1.72 -1.16
O9 0.31 -2.64 -1.90
C10 0.66 -1.91 0.34
C11 0.98 -3.35 0.70
C12 2.37 -3.71 0.26
O13 3.16 -2.96 -0.25
O14 2.65 -5.01 0.51
C15 -1.40 0.69 -1.33
C16 -2.25 1.59 -0.72
H17 -3.06 4.90 1.97
H18 -1.48 5.01 1.17
H19 -1.73 3.86 2.51
H20 0.02 3.27 1.17
H21 1.51 1.66 0.09
H22 0.75 -0.35 -2.77
H23 1.92 -0.10 -1.46
H24 -0.32 -1.63 0.74
H25 1.39 -1.23 0.76
H26 0.29 -4.04 0.22
H27 0.91 -3.52 1.78
H28 3.55 -5.15 0.19
H29 -1.79 -0.03 -2.03
H30 -3.31 1.59 -0.94

**C=C(COC)CO/C=C/Oc1ccccc1**

Bonds of each atom but hydrogen, with their lengths:
C1: C2 1.34, H17 1.08, H18 1.08
C2: C1 1.34, C3 1.50, C6 1.50
C3: C2 1.50, O4 1.41, H19 1.10, H20 1.09
O4: C3 1.41, C5 1.41
C5: O4 1.41, H21 1.09, H22 1.10, H23 1.09
C6: C2 1.50, O7 1.43, H24 1.09, H25 1.09
O7: C6 1.43, C8 1.35
C8: O7 1.35, C9 1.33, H26 1.08
C9: C8 1.33, O10 1.37, H27 1.08
O10: C9 1.37, C11 1.37
C11: O10 1.37, C12 1.39, C16 1.40
C12: C11 1.39, C13 1.40, H28 1.08
C13: C12 1.40, C14 1.38, H29 1.08
C14: C13 1.38, C15 1.40, H30 1.07
C15: C14 1.40, C16 1.38, H31 1.08
C16: C11 1.40, C15 1.38, H32 1.08

Double bonds: C1=C2, C8=C9
Aromatic bonds: C11:C12, C11:C16, C12:C13, C13:C14, C14:C15, C15:C16

Angles: C1–C2–C3 123°, C1–C2–C6 121°, C3–C2–C6 115°, C2–C3–O4 110°, C3–O4–C5 111°, C2–C6–O7 113°, C6–O7–C8 116°, O7–C8–C9 128°, C8–C9–O10 119°, C9–O10–C11 116°, O10–C11–C12 123°, O10–C11–C16 116°, C12–C11–C16 121°, C11–C12–C13 119°, C12–C13–C14 121°, C13–C14–C15 119°, C14–C15–C16 121°, C11–C16–C15 120°

atom x y z
C1 -1.74 -2.08 -0.18
C2 -2.17 -0.87 -0.55
C3 -1.83 -0.25 -1.87
O4 -1.01 -1.11 -2.62
C5 -0.62 -0.51 -3.84
C6 -3.08 -0.06 0.33
O7 -2.78 1.34 0.32
C8 -1.60 1.70 0.88
C9 -0.73 0.92 1.52
O10 0.38 1.49 2.09
C11 1.58 0.90 1.80
C12 1.75 -0.02 0.77
C13 3.02 -0.57 0.56
C14 4.10 -0.20 1.34
C15 3.91 0.74 2.36
C16 2.66 1.28 2.60
H17 -2.00 -2.48 0.79
H18 -1.15 -2.68 -0.85
H19 -1.32 0.71 -1.70
H20 -2.75 -0.03 -2.42
H21 0.01 -1.23 -4.36
H22 -1.50 -0.29 -4.46
H23 -0.07 0.41 -3.67
H24 -4.10 -0.10 -0.05
H25 -3.07 -0.44 1.35
H26 -1.41 2.76 0.77
H27 -0.83 -0.15 1.65
H28 0.92 -0.31 0.15
H29 3.15 -1.29 -0.24
H30 5.07 -0.62 1.17
H31 4.74 1.03 2.98
H32 2.49 2.00 3.39

**C=C(C)C[C@@H](CC=O)CC(C)=O**

Bonds of each atom but hydrogen, with their lengths:
C1: C2 1.33, H13 1.08, H14 1.09
C2: C1 1.33, C3 1.50, C4 1.50
C3: C2 1.50, H15 1.09, H16 1.09, H17 1.09
C4: C2 1.50, C5 1.54, H18 1.10, H19 1.10
C5: C4 1.54, C6 1.53, C9 1.52, H20 1.09
C6: C5 1.53, C7 1.50, H21 1.10, H22 1.09
C7: C6 1.50, O8 1.21, H23 1.10
O8: C7 1.21
C9: C5 1.52, C10 1.52, H24 1.10, H25 1.09
C10: C9 1.52, C11 1.50, O12 1.21
C11: C10 1.50, H26 1.10, H27 1.08, H28 1.10
O12: C10 1.21

Double bonds: C1=C2, C7=O8, C10=O12

Angles: C1–C2–C3 122°, C1–C2–C4 121°, C3–C2–C4 117°, C2–C4–C5 114°, C4–C5–C6 112°, C4–C5–C9 110°, C6–C5–C9 113°, C5–C6–C7 117°, C6–C7–O8 126°, C5–C9–C10 115°, C9–C10–C11 116°, C9–C10–O12 122°, C11–C10–O12 122°

atom x y z
C1 0.35 -3.10 1.18
C2 -0.50 -2.32 0.51
C3 -1.98 -2.38 0.73
C4 -0.01 -1.32 -0.50
C5 -0.30 0.14 -0.12
C6 0.19 0.48 1.29
C7 1.66 0.34 1.55
O8 2.51 0.10 0.72
C9 0.27 1.07 -1.18
C10 -0.16 2.52 -1.06
C11 0.51 3.49 -1.99
O12 -1.00 2.88 -0.26
H13 0.00 -3.82 1.90
H14 1.42 -3.04 1.01
H15 -2.24 -3.16 1.45
H16 -2.37 -1.43 1.10
H17 -2.50 -2.59 -0.21
H18 1.07 -1.44 -0.65
H19 -0.49 -1.51 -1.47
H20 -1.38 0.29 -0.11
H21 -0.09 1.51 1.55
H22 -0.31 -0.15 2.03
H23 1.95 0.50 2.60
H24 -0.06 0.74 -2.18
H25 1.36 1.03 -1.20
H26 1.58 3.53 -1.76
H27 0.08 4.48 -1.89
H28 0.42 3.15 -3.03